Electron affinities of radicals (computed, gas phase, 298.15 K, from a machine-learned potential, ±0.6 kcal/mol)

radical	anion	electron affinity (kcal/mol)
[NH]Cc1cc(OC(CC=NO)Cc2cn[nH]n2)c(C(F)F)o1	[NH-]Cc1cc(OC(CC=NO)Cc2cn[nH]n2)c(C(F)F)o1	30.6
NCc1cc(OC(CC=N[O])Cc2cn[nH]n2)c(C(F)F)o1	NCc1cc(OC(CC=N[O-])Cc2cn[nH]n2)c(C(F)F)o1	53.4
NCc1cc(OC(CC=NO)CC2=N[N]N=C2)c(C(F)F)o1	NCc1cc(OC(CC=NO)Cc2cn[n-]n2)c(C(F)F)o1	89.4
CC(=O)OC(=S)[CH]S(C)=O	CC(=O)OC(=S)[CH-]S(C)=O	71.6
CCC(C)(C)C[N]C(C)=O	CCC(C)(C)C[N-]C(C)=O	62.3
[CH2]C(=O)NCC(C)(C)CC	[CH2-]C(=O)NCC(C)(C)CC	36.9